**Calculated proton affinities (gas phase, 298.15 K, ±2 kJ/mol)**

**c1nnc2c(n1)CCO2**

{"ion_formed": "c1nc2c(n[nH+]1)OCC2", "atom": "N", "proton_affinity_kj_per_mol": 907.0}
{"ion_formed": "c1n[nH+]c2c(n1)CCO2", "atom": "N", "proton_affinity_kj_per_mol": 900.5}
{"ion_formed": "c1nnc2c([nH+]1)CCO2", "atom": "N", "proton_affinity_kj_per_mol": 845.8}
{"ion_formed": "c1nnc2c(n1)CC[OH+]2", "atom": "O", "proton_affinity_kj_per_mol": 719.4}

**c1nnc2c(n1)SCC2**

{"ion_formed": "c1nc2c(n[nH+]1)CCS2", "atom": "N", "proton_affinity_kj_per_mol": 923.0}
{"ion_formed": "c1n[nH+]c2c(n1)SCC2", "atom": "N", "proton_affinity_kj_per_mol": 891.1}
{"ion_formed": "c1nnc2c([nH+]1)SCC2", "atom": "N", "proton_affinity_kj_per_mol": 870.2}
{"ion_formed": "c1nnc2c(n1)[SH+]CC2", "atom": "S", "proton_affinity_kj_per_mol": 755.4}